Conformers of CP(C)[C@@]1(C(=O)NC2CCCCC2)CCC[C@H](Cl)C1 (calculated, gas phase, atoms numbered as in the SMILES, hydrogens last, machine-learned potential, ±0.1 kcal/mol)

conformer: shape, ΔE (kcal/mol)
1: C1-P2-C4-C5 37°; P2-C4-C5-O6 75°; C4-C5-N7-C8 177°; C5-N7-C8-C9 81°; P2 on C4 axial; C5 on C4 equatorial; Cl18 on C17 equatorial; N7 on C8 equatorial, 0.00
2: C1-P2-C4-C5 143°; P2-C4-C5-O6 66°; C4-C5-N7-C8 177°; C5-N7-C8-C9 99°; P2 on C4 axial; C5 on C4 equatorial; Cl18 on C17 equatorial; N7 on C8 equatorial, 5.57
3: C1-P2-C4-C5 66°; P2-C4-C5-O6 92°; C4-C5-N7-C8 -178°; C5-N7-C8-C9 76°, 6.90
4: C1-P2-C4-C5 52°; P2-C4-C5-O6 1°; C4-C5-N7-C8 179°; C5-N7-C8-C9 -63°; P2 on C4 axial; C5 on C4 equatorial; Cl18 on C17 equatorial; N7 on C8 equatorial, 7.51
5: C1-P2-C4-C5 -57°; P2-C4-C5-O6 117°; C4-C5-N7-C8 180°; C5-N7-C8-C9 154°, 7.92